## Conformers, computed (isolated molecules, atoms numbered as in the SMILES, hydrogens last, ±0.4 kJ/mol)

### COC(=O)CC(=O)O/N=C/OC(F)(F)F

| conformer | shape | energy above the lowest (kJ/mol) |
| --- | --- | --- |
| 1 | C1-O2-C3-O4 0°; O2-C3-C5-C6 163°; C3-C5-C6-O7 115°; C5-C6-O8-N9 0°; C6-O8-N9-C10 171° | 0.00 |
| 2 | C1-O2-C3-O4 2°; O2-C3-C5-C6 24°; C3-C5-C6-O7 -118°; C5-C6-O8-N9 -4°; C6-O8-N9-C10 180° | 1.68 |
| 3 | C1-O2-C3-O4 0°; O2-C3-C5-C6 -168°; C3-C5-C6-O7 -114°; C5-C6-O8-N9 0°; C6-O8-N9-C10 -170° | 3.76 |
| 4 | C1-O2-C3-O4 -2°; O2-C3-C5-C6 -22°; C3-C5-C6-O7 117°; C5-C6-O8-N9 3°; C6-O8-N9-C10 179° | 5.06 |

### COC(=O)CC(=O)O/N=C\OC(F)(F)F

| conformer | shape | energy above the lowest (kJ/mol) |
| --- | --- | --- |
| 1 | C1-O2-C3-O4 -2°; O2-C3-C5-C6 -25°; C3-C5-C6-O7 117°; C5-C6-O8-N9 2°; C6-O8-N9-C10 178° | 0.00 |
| 2 | C1-O2-C3-O4 0°; O2-C3-C5-C6 180°; C3-C5-C6-O7 -99°; C5-C6-O8-N9 -176°; C6-O8-N9-C10 179° | 0.27 |
| 3 | C1-O2-C3-O4 0°; O2-C3-C5-C6 167°; C3-C5-C6-O7 114°; C5-C6-O8-N9 -1°; C6-O8-N9-C10 175° | 0.29 |
| 4 | C1-O2-C3-O4 4°; O2-C3-C5-C6 80°; C3-C5-C6-O7 -1°; C5-C6-O8-N9 179°; C6-O8-N9-C10 176° | 0.34 |
| 5 | C1-O2-C3-O4 4°; O2-C3-C5-C6 75°; C3-C5-C6-O7 13°; C5-C6-O8-N9 -176°; C6-O8-N9-C10 -174° | 0.37 |